Conformers of CP(C)[C@@H]1C[C@@H](NS(=O)(=O)[C@]2(F)CO[C@@](C)(S)S2)S[C@H]1OCN, computed (isolated molecules, atoms numbered as in the SMILES, hydrogens last, ±0.1 kcal/mol):

| conformer | shape | relative energy (kcal/mol) |
| --- | --- | --- |
| 1 | C1-P2-C4-C5 -164°; C5-C6-N7-S8 -162°; C6-N7-S8-O9 -3°; N7-S8-C11-F12 172°; O14-C15-S17-H40 -67°; hydrogen bond N7-H···O21 2.00 Å | 0.00 |
| 2 | C1-P2-C4-C5 -164°; C5-C6-N7-S8 -97°; C6-N7-S8-O9 -166°; N7-S8-C11-F12 -74°; O14-C15-S17-H40 -68°; hydrogen bond N7-H···O21 2.25 Å | 0.11 |
| 3 | C1-P2-C4-C5 -164°; C5-C6-N7-S8 -79°; C6-N7-S8-O9 19°; N7-S8-C11-F12 52°; O14-C15-S17-H40 -67° | 2.17 |
| 4 | C1-P2-C4-C5 -48°; C5-C6-N7-S8 -85°; C6-N7-S8-O9 125°; N7-S8-C11-F12 -180°; O14-C15-S17-H40 62°; hydrogen bond N7-H···O21 2.15 Å | 3.68 |
| 5 | C1-P2-C4-C5 -170°; C5-C6-N7-S8 -88°; C6-N7-S8-O9 154°; N7-S8-C11-F12 57°; O14-C15-S17-H40 60° | 5.36 |